**Computed conformers (gas phase, atoms numbered as in the SMILES, hydrogens last, ±0.4 kJ/mol)**

CS/C=N\C(=O)CC1CC1:

{"conformer": "1", "shape": "C1-S2-C3-N4 -170°; C3-N4-C5-O6 -82°; N4-C5-C7-C8 -170°; C5-C7-C8-C9 156°", "relative_energy_kj_per_mol": 0.0}
{"conformer": "2", "shape": "C1-S2-C3-N4 166°; C3-N4-C5-O6 65°; N4-C5-C7-C8 76°; C5-C7-C8-C9 -86°", "relative_energy_kj_per_mol": 0.6}

C1C[C@@H]2CC[C@@H]3CCNCOC[C@@]23C1:

{"conformer": "1", "shape": "differs in other angles", "relative_energy_kj_per_mol": 0.0}
{"conformer": "2", "shape": "differs in other angles", "relative_energy_kj_per_mol": 3.1}
{"conformer": "3", "shape": "differs in other angles", "relative_energy_kj_per_mol": 6.3}
{"conformer": "4", "shape": "differs in other angles", "relative_energy_kj_per_mol": 8.7}
{"conformer": "5", "shape": "differs in other angles", "relative_energy_kj_per_mol": 9.7}

C1C[C@@H]2CC[C@@H]3CCNCOC[C@]23C1:

{"conformer": "1", "shape": "differs in other angles", "relative_energy_kj_per_mol": 0.0}
{"conformer": "2", "shape": "differs in other angles", "relative_energy_kj_per_mol": 4.3}
{"conformer": "3", "shape": "differs in other angles", "relative_energy_kj_per_mol": 9.2}
{"conformer": "4", "shape": "differs in other angles", "relative_energy_kj_per_mol": 19.8}
{"conformer": "5", "shape": "differs in other angles", "relative_energy_kj_per_mol": 25.8}

C1C[C@@H]2CC[C@H]3CCNCOC[C@@]23C1:

{"conformer": "1", "shape": "differs in other angles", "relative_energy_kj_per_mol": 0.0}
{"conformer": "2", "shape": "differs in other angles", "relative_energy_kj_per_mol": 2.2}
{"conformer": "3", "shape": "differs in other angles", "relative_energy_kj_per_mol": 4.9}
{"conformer": "4", "shape": "differs in other angles", "relative_energy_kj_per_mol": 21.1}